**Isomers of C13H22S (calculated, gas phase, 298.15 K, machine-learned potential, ±0.2 kcal/mol)**

isomer: relative enthalpy (kcal/mol)
C1CCC[C@@H]2S[C@@H]3CCC[C@@H]3[C@H]2CC1: 0.0
C1CCC[C@@H]2S[C@@H]3CCC[C@@H]3[C@@H]2CC1: 0.7
C1CCC[C@@H]2S[C@H]3CCC[C@@H]3[C@H]2CC1: 4.9
C1CCC[C@@H]2S[C@@H]3CCC[C@H]3[C@@H]2CC1: 7.8